Acidities, computed (isolated molecules, 298.15 K, from a machine-learned potential, ±0.02 eV):

**Cc1cncnc1CN**

ion formed	atom	deprotonation enthalpy (eV)
Cc1cncnc1C[NH-]	N	16.568

**Cc1cnn(C=NO)n1**

ion formed	atom	deprotonation enthalpy (eV)
Cc1cnn(C=N[O-])n1	O	15.319